Computed enthalpies of isomers of C11H21NO2 (isolated molecules, 298.15 K, ±0.01 eV)

| isomer | ΔH relative to the lowest isomer listed (eV) |
| --- | --- |
| CC(=O)N[C@@H]1CCC[C@H](C(C)(C)C)O1 | 0.000 |
| CC(=O)N[C@@H]1CCC[C@@H](C(C)(C)C)O1 | 0.059 |